# Conformers of NC[C@H]1CC(=O)N(Cc2ccccc2)C1, computed (gas phase, atoms numbered as in the SMILES, hydrogens last, ±0.4 kJ/mol)

conformer,shape,energy above the lowest (kJ/mol)
1,H16-N1-C2-C3 167°; N1-C2-C3-C4 180°; C5-N7-C8-C9 103°; N7-C8-C9-C10 -63°,0.00
2,H16-N1-C2-C3 -60°; N1-C2-C3-C4 -57°; C5-N7-C8-C9 100°; N7-C8-C9-C10 -73°,0.79
3,H16-N1-C2-C3 -69°; N1-C2-C3-C4 -178°; C5-N7-C8-C9 92°; N7-C8-C9-C10 -74°,1.33
4,H16-N1-C2-C3 72°; N1-C2-C3-C4 -179°; C5-N7-C8-C9 93°; N7-C8-C9-C10 -73°,3.20
5,H16-N1-C2-C3 67°; N1-C2-C3-C4 62°; C5-N7-C8-C9 93°; N7-C8-C9-C10 -71°,4.00